Computed conformers of CC[C@H]1C[C@H](NC(C)=O)CC[C@@H]1O (gas phase, atoms numbered as in the SMILES, hydrogens last, from a machine-learned potential, ±0.004 eV)

| conformer | shape | relative energy (eV) |
| --- | --- | --- |
| 1 | C1-C2-C3-C4 -67°; C4-C5-N6-C7 161°; C5-N6-C7-C8 179°; C11-C12-O13-H32 51°; C2 on C3 equatorial; N6 on C5 axial; O13 on C12 equatorial | 0.000 |
| 2 | C1-C2-C3-C4 62°; C4-C5-N6-C7 157°; C5-N6-C7-C8 175°; C11-C12-O13-H32 55°; C2 on C3 axial; N6 on C5 equatorial; O13 on C12 axial | 0.003 |
| 3 | C1-C2-C3-C4 69°; C4-C5-N6-C7 161°; C5-N6-C7-C8 180°; C11-C12-O13-H32 -49°; C2 on C3 equatorial; N6 on C5 axial; O13 on C12 equatorial | 0.007 |
| 4 | C1-C2-C3-C4 64°; C4-C5-N6-C7 77°; C5-N6-C7-C8 178°; C11-C12-O13-H32 -64°; C2 on C3 equatorial; N6 on C5 axial; O13 on C12 equatorial | 0.014 |
| 5 | C1-C2-C3-C4 -66°; C4-C5-N6-C7 80°; C5-N6-C7-C8 179°; C11-C12-O13-H32 57°; C2 on C3 equatorial; N6 on C5 axial; O13 on C12 equatorial | 0.016 |